Geometry and vibrations, computed (isolated molecules, Å, at the energy minimum):

**CC(C)(C)COC(=O)c1cccc(Br)c1, C12H15BrO2**

30
CC(C)(C)COC(=O)c1cccc(Br)c1
C -1.236 -1.563 -1.989
H -0.263 -3.096 0.956
C -0.962 -2.633 0.258
H 1.429 -1.020 -1.648
C -1.160 3.230 1.696
C -0.326 4.273 2.081
H -1.321 1.289 0.791
O 2.494 0.665 0.002
C 1.563 3.030 1.242
C 0.906 -1.309 -0.735
H -0.737 -1.268 -2.914
H -0.741 5.152 2.550
O 0.393 -0.123 -0.104
H 1.033 -3.992 -1.038
C 0.332 -3.483 -1.701
H 2.621 2.928 1.052
H 0.858 -3.226 -2.621
H -1.757 -3.350 0.053
H -1.403 -1.764 0.744
C -0.255 -2.240 -1.036
C -0.661 2.089 1.087
Br -3.018 3.367 2.006
C 1.313 0.795 0.214
C 1.042 4.164 1.849
H -2.047 -2.246 -2.246
H -0.463 -4.185 -1.953
C 0.712 1.995 0.861
H 1.697 4.969 2.145
H -1.671 -0.672 -1.538
H 1.627 -1.778 -0.063

Vibrational wavenumbers, cm⁻¹: 19, 41, 48, 60, 124, 140, 174, 201, 230, 238, 246, 265, 269, 304, 320, 337, 368, 411, 422, 431, 471, 496, 557, 659, 686, 725, 761, 775, 825, 889, 921, 939, 948, 954, 958, 959, 965, 1006, 1014, 1018, 1067, 1083, 1093, 1110, 1158, 1182, 1242, 1260, 1285, 1308, 1326, 1328, 1332, 1402, 1404, 1410, 1437, 1448, 1486, 1492, 1494, 1501, 1511, 1513, 1517, 1528, 1618, 1642, 1778, 3027, 3029, 3033, 3050, 3100, 3102, 3105, 3107, 3111, 3118, 3121, 3196, 3213, 3219, 3227
Zero-point energy: 154.2 kcal/mol
Entropy at 298.15 K (vibrations below 60 cm^-1 counted as 60): 529.6 J/(mol K)
Rotational constants (GHz): 0.682, 0.216, 0.170

**CC(C)[C@H]1CC(=O)N(N(C)C)C1, C9H18N2O**

30
CC(C)[C@H]1CC(=O)N(N(C)C)C1
H -3.080 -0.068 2.209
H 1.756 0.270 1.812
N -1.003 -0.621 0.559
H -0.478 -0.977 -1.431
C 1.710 0.753 -2.625
H 0.722 1.605 1.306
H 2.261 -0.184 -2.735
H 0.702 0.597 -3.008
C -0.344 -0.189 1.674
C 1.702 1.193 -1.166
H 1.112 2.113 -1.083
H 3.135 1.850 0.337
C 1.036 0.145 -0.283
H -0.924 0.699 -1.080
H -4.255 -0.654 1.006
C -0.407 -0.185 -0.688
H 3.595 2.234 -1.321
C 0.902 0.531 1.194
H 3.727 0.577 -0.732
C 3.120 1.484 -0.689
H -1.598 -3.112 0.698
C -3.261 -0.233 1.145
H -3.314 -2.889 1.060
H -3.213 0.716 0.615
N -2.298 -1.156 0.549
H 2.194 1.500 -3.253
H 1.618 -0.780 -0.345
H -2.087 -2.411 2.259
O -0.711 -0.342 2.823
C -2.319 -2.466 1.193

Vibrational wavenumbers, cm⁻¹: 48, 68, 103, 116, 142, 180, 215, 231, 236, 243, 247, 282, 335, 345, 399, 413, 457, 466, 526, 568, 627, 669, 764, 851, 904, 919, 927, 932, 974, 991, 1045, 1059, 1065, 1100, 1115, 1146, 1180, 1188, 1201, 1208, 1239, 1254, 1263, 1277, 1286, 1315, 1335, 1347, 1362, 1404, 1408, 1424, 1433, 1435, 1460, 1474, 1484, 1494, 1496, 1500, 1513, 1516, 1518, 1529, 1536, 1761, 2991, 3002, 3022, 3024, 3025, 3028, 3031, 3040, 3100, 3102, 3104, 3104, 3105, 3113, 3117, 3128, 3131, 3134
Zero-point energy: 168.5 kcal/mol
Entropy at 298.15 K (vibrations below 60 cm^-1 counted as 60): 473.8 J/(mol K)
Rotational constants (GHz): 1.883, 0.523, 0.455

**COc1ccc(CC(=O)CC#N)cc1, C11H11NO2**

25
COc1ccc(CC(=O)CC#N)cc1
C 1.208 -0.092 -1.145
C -0.280 2.540 2.127
H 3.744 -2.807 -2.164
H -1.381 1.523 3.599
H 3.031 -1.324 -2.837
C 0.196 0.776 -0.733
H -3.073 0.988 -0.245
C -1.024 0.295 -0.278
N 0.305 3.461 1.746
H 2.142 0.317 -1.498
H -0.401 0.504 2.535
O -3.295 0.715 2.228
H 0.374 1.842 -0.766
H -1.852 2.255 -0.032
C -1.220 -1.090 -0.234
H 3.667 -1.334 -1.172
C 3.156 -1.924 -1.935
C 0.997 -1.466 -1.093
C -1.048 1.383 2.575
C -2.277 1.094 1.704
H -2.165 -1.484 0.120
C -0.227 -1.962 -0.636
O 1.909 -2.400 -1.463
H -0.374 -3.032 -0.608
C -2.112 1.223 0.207

Vibrational wavenumbers, cm⁻¹: 29, 44, 59, 66, 101, 131, 172, 226, 260, 321, 343, 351, 378, 418, 426, 489, 495, 530, 558, 607, 645, 720, 754, 791, 830, 846, 848, 937, 952, 964, 979, 982, 1032, 1080, 1123, 1147, 1183, 1200, 1201, 1214, 1223, 1265, 1289, 1301, 1312, 1340, 1358, 1449, 1456, 1474, 1480, 1507, 1517, 1555, 1629, 1664, 1780, 2299, 3025, 3062, 3063, 3094, 3125, 3138, 3161, 3172, 3185, 3208, 3223
Zero-point energy: 124.1 kcal/mol
Entropy at 298.15 K (vibrations below 60 cm^-1 counted as 60): 484.9 J/(mol K)
Rotational constants (GHz): 1.294, 0.390, 0.331

**C=Cc1nc(N)cs1, C5H6N2S**

14
C=Cc1nc(N)cs1
C 0.081 0.536 -0.240
H 1.570 -2.563 1.206
C 0.691 1.709 -0.850
C -1.349 -1.214 0.634
H 0.548 3.547 -1.863
C -0.005 -1.402 0.810
H 1.772 1.718 -0.795
C 0.024 2.708 -1.434
S -1.622 0.268 -0.182
N 0.796 -0.412 0.312
N 0.610 -2.448 1.486
H -2.163 -1.843 0.950
H -1.057 2.712 -1.496
H 0.103 -3.316 1.461

Vibrational wavenumbers, cm⁻¹: 62, 185, 215, 253, 277, 348, 479, 487, 563, 590, 633, 664, 716, 726, 741, 885, 930, 1004, 1011, 1012, 1108, 1200, 1270, 1306, 1409, 1428, 1503, 1590, 1652, 1677, 3151, 3189, 3249, 3260, 3570, 3676
Zero-point energy: 65.8 kcal/mol
Entropy at 298.15 K (vibrations below 60 cm^-1 counted as 60): 363.3 J/(mol K)
Rotational constants (GHz): 3.996, 1.292, 0.977

**C=C[C@]12CCC[C@]1(OCC)[C@](C)([C@H](F)[C@@H]1CCOC1)CCN2, C18H30FNO2**

52
C=C[C@]12CCC[C@]1(OCC)[C@](C)([C@H](F)[C@@H]1CCOC1)CCN2
C -1.123 -1.449 3.772
H 2.584 -0.386 -0.908
H 1.114 0.430 2.438
H -0.089 1.557 1.808
H -1.954 -1.203 4.432
O -0.264 4.759 -0.782
C -1.201 4.351 -1.763
H -1.528 2.363 -2.628
H 1.036 3.674 0.340
C -2.059 -2.027 -0.686
H -1.243 1.901 -0.313
H -2.459 -2.085 -1.697
C -0.368 2.368 -0.762
C 0.631 -1.780 -2.012
C -0.862 -2.983 -0.501
H 1.628 1.885 1.584
H -0.629 3.699 0.953
N 1.541 -2.664 0.085
H -0.813 -3.753 -1.268
C 0.911 0.333 0.285
H 0.597 0.753 -1.805
C -0.152 -0.823 0.241
H 3.049 0.341 0.608
H -2.871 -2.289 -0.011
H -1.414 -0.052 -1.333
C 0.735 1.319 -0.882
H -2.328 -1.372 1.996
H 3.446 -2.040 0.696
H 2.162 -1.628 1.833
H 2.527 -2.661 -2.185
H -0.180 -1.308 -2.557
H -1.159 5.064 -2.582
C 1.712 -2.162 -2.688
H -2.217 4.344 -1.347
C 0.374 -2.069 -0.545
H 1.219 -3.340 0.762
H 0.123 3.001 -2.771
F 1.940 2.012 -1.061
C -0.010 3.635 0.054
H -0.910 -3.465 0.474
H -0.994 -2.530 3.762
C 0.877 1.095 1.610
H -1.505 0.143 2.380
C 2.313 -0.314 0.143
C -1.395 -0.943 2.374
C -0.757 2.948 -2.128
C 2.414 -1.694 0.771
O -0.300 -1.349 1.572
H 1.790 -1.983 -3.751
C -1.525 -0.602 -0.402
H -2.199 -0.020 0.223
H -0.216 -0.998 4.171

Vibrational wavenumbers, cm⁻¹: 41, 55, 60, 65, 82, 105, 118, 140, 156, 162, 174, 210, 229, 235, 258, 267, 276, 291, 295, 300, 321, 326, 334, 345, 366, 383, 396, 418, 435, 492, 517, 545, 573, 576, 635, 653, 690, 700, 713, 743, 769, 794, 823, 830, 841, 858, 871, 895, 900, 927, 935, 948, 953, 964, 973, 987, 993, 997, 1006, 1028, 1029, 1044, 1050, 1056, 1086, 1095, 1099, 1110, 1122, 1132, 1140, 1145, 1156, 1169, 1178, 1184, 1188, 1210, 1222, 1229, 1238, 1243, 1265, 1282, 1284, 1288, 1298, 1309, 1311, 1318, 1329, 1333, 1342, 1344, 1356, 1379, 1382, 1384, 1398, 1400, 1404, 1409, 1419, 1427, 1435, 1489, 1490, 1490, 1491, 1496, 1499, 1506, 1509, 1514, 1519, 1522, 1523, 1529, 1541, 1683, 2980, 3008, 3017, 3018, 3045, 3045, 3055, 3056, 3058, 3062, 3068, 3069, 3074, 3082, 3095, 3099, 3113, 3119, 3120, 3121, 3124, 3126, 3128, 3130, 3134, 3141, 3142, 3156, 3247, 3557
Zero-point energy: 291.9 kcal/mol
Entropy at 298.15 K (vibrations below 60 cm^-1 counted as 60): 626.7 J/(mol K)
Rotational constants (GHz): 0.419, 0.222, 0.200